Computed isomers (gas phase, 298.15 K):

**C8H10O3 (±0.2 kcal/mol)**

isomer                       ΔH relative to the lowest isomer listed (kcal/mol)
O[C@@H](Cc1ccco1)[C@@H]1CO1  0.2
O[C@@H](Cc1ccco1)[C@H]1CO1   0.0

**C10H18 (±0.5 kcal/mol)**

isomer                                 ΔH relative to the lowest isomer listed (kcal/mol)
CC[C@@H]1CCC=C1C(C)C                   1.1
CC(C)C1=C[C@@H]1C(C)(C)C               43.2
C/C=C(\C1CC1)C(C)(C)C                  27.2
CC[C@@H]1[C@@H]2[C@H]1[C@@H]2C(C)(C)C  43.2
CC(C)(C)[C@H]1[C@@H]2CCC[C@@H]21       8.3
CC(C)(C)[C@@H]1CC=CCC1                 0.0
CC(C)[C@@H]1C=CCC[C@H]1C               0.3
CC(C)(C)[C@@H]1C=CCCC1                 0.0

**C14H26N2O2S (±0.3 kcal/mol)**

isomer                                             ΔH relative to the lowest isomer listed (kcal/mol)
CC(C)(C)[C@@H]1CO[C@@]2(S[C@H]3CCNCO3)NCC[C@H]12   8.8
CC(C)(C)[C@@H]1CO[C@]2(S[C@@H]3CCNCO3)NCC[C@@H]12  0.0
CC(C)(C)[C@@H]1CO[C@]2(S[C@H]3CCNCO3)NCC[C@@H]12   1.6

**C19H29NO2S (±1 kcal/mol)**

isomer                                                      ΔH relative to the lowest isomer listed (kcal/mol)
Sc1cccc(CN[C@@]23CCCCOC[C@@H]2CCCOCC3)c1                    49.9
O=C(C[C@@H]1CCCC[C@H](C[C@@H]2CCCCN2)SC1)c1ccco1            31.8
CN[C@@H]1C[C@@H](Oc2c(C)cccc2CCO)CC[C@@H]2CCS[C@H]21        22.9
CC(C)[C@@H]1CC[C@H]2C[C@@H](NS(=O)(=O)c3ccccc3)CC[C@@H]2C1  0.0
OCCc1ccc(OC[C@@]23CCCN[C@H]2CCSCCC3)cc1                     30.3
c1nocc1CC[C@@H]1CC[C@H]2CCSCC[C@@]23CCCCO[C@@H]13           55.3